Bond strengths, computed (gas phase, 298.15 K, from a machine-learned potential, ±0.02 eV)

COCc1c[nH]c2ccccc12:

{"bond": "C-H", "radicals_formed": "COCc1[c][nH]c2ccccc12 + hydrogen atom ([H])", "bond_dissociation_enthalpy_ev": 5.166}
{"bond": "C-H", "radicals_formed": "COCc1c[nH]c2ccc[c]c12 + hydrogen atom ([H])", "bond_dissociation_enthalpy_ev": 4.926}
{"bond": "C-H", "radicals_formed": "COCc1c[nH]c2[c]cccc12 + hydrogen atom ([H])", "bond_dissociation_enthalpy_ev": 4.914}
{"bond": "C-H", "radicals_formed": "COCc1c[nH]c2cc[c]cc12 + hydrogen atom ([H])", "bond_dissociation_enthalpy_ev": 4.900}
{"bond": "C-H", "radicals_formed": "COCc1c[nH]c2c[c]ccc12 + hydrogen atom ([H])", "bond_dissociation_enthalpy_ev": 4.893}
{"bond": "C-C", "radicals_formed": "[CH2]OC + [c]1c[nH]c2ccccc12", "bond_dissociation_enthalpy_ev": 4.631}
{"bond": "C-H", "radicals_formed": "[CH2]OCc1c[nH]c2ccccc12 + hydrogen atom ([H])", "bond_dissociation_enthalpy_ev": 4.175}
{"bond": "N-H", "radicals_formed": "COCC1=C[N]c2ccccc21 + hydrogen atom ([H])", "bond_dissociation_enthalpy_ev": 3.966}
{"bond": "C-H", "radicals_formed": "CO[CH]c1c[nH]c2ccccc12 + hydrogen atom ([H])", "bond_dissociation_enthalpy_ev": 3.691}
{"bond": "C-O", "radicals_formed": "methyl radical ([CH3]) + [O]Cc1c[nH]c2ccccc12", "bond_dissociation_enthalpy_ev": 3.650}
{"bond": "C-O", "radicals_formed": "methoxy radical (C[O]) + [CH2]c1c[nH]c2ccccc12", "bond_dissociation_enthalpy_ev": 3.160}

C=Cc1ccnc(S(C)(=O)=O)c1:

{"bond": "C-C", "radicals_formed": "vinyl radical ([CH]=C) + CS(=O)(=O)c1c[c]ccn1", "bond_dissociation_enthalpy_ev": 5.049}
{"bond": "C-H", "radicals_formed": "C=Cc1[c]c(S(C)(=O)=O)ncc1 + hydrogen atom ([H])", "bond_dissociation_enthalpy_ev": 4.996}
{"bond": "C-H", "radicals_formed": "C=Cc1[c]cnc(S(C)(=O)=O)c1 + hydrogen atom ([H])", "bond_dissociation_enthalpy_ev": 4.926}
{"bond": "C-H", "radicals_formed": "[CH]=Cc1ccnc(S(C)(=O)=O)c1 + hydrogen atom ([H])", "bond_dissociation_enthalpy_ev": 4.828}
{"bond": "C-H", "radicals_formed": "C=Cc1c[c]nc(S(C)(=O)=O)c1 + hydrogen atom ([H])", "bond_dissociation_enthalpy_ev": 4.713}
{"bond": "C-H", "radicals_formed": "[CH2]S(=O)(=O)c1cc(C=C)ccn1 + hydrogen atom ([H])", "bond_dissociation_enthalpy_ev": 4.542}
{"bond": "C-H", "radicals_formed": "C=[C]c1ccnc(S(C)(=O)=O)c1 + hydrogen atom ([H])", "bond_dissociation_enthalpy_ev": 4.505}
{"bond": "C-S", "radicals_formed": "C=Cc1c[c]ncc1 + C[S](=O)=O", "bond_dissociation_enthalpy_ev": 3.342}
{"bond": "C-S", "radicals_formed": "C=Cc1ccnc([S](=O)=O)c1 + methyl radical ([CH3])", "bond_dissociation_enthalpy_ev": 3.171}

CS(=O)(=O)c1cccc(CN)c1:

{"bond": "C-H", "radicals_formed": "CS(=O)(=O)c1[c]ccc(CN)c1 + hydrogen atom ([H])", "bond_dissociation_enthalpy_ev": 4.968}
{"bond": "C-H", "radicals_formed": "CS(=O)(=O)c1[c]c(CN)ccc1 + hydrogen atom ([H])", "bond_dissociation_enthalpy_ev": 4.954}
{"bond": "C-H", "radicals_formed": "CS(=O)(=O)c1cc[c]c(CN)c1 + hydrogen atom ([H])", "bond_dissociation_enthalpy_ev": 4.898}
{"bond": "C-H", "radicals_formed": "CS(=O)(=O)c1c[c]cc(CN)c1 + hydrogen atom ([H])", "bond_dissociation_enthalpy_ev": 4.896}
{"bond": "C-H", "radicals_formed": "[CH2]S(=O)(=O)c1cccc(CN)c1 + hydrogen atom ([H])", "bond_dissociation_enthalpy_ev": 4.522}
{"bond": "N-H", "radicals_formed": "CS(=O)(=O)c1cccc(C[NH])c1 + hydrogen atom ([H])", "bond_dissociation_enthalpy_ev": 4.341}
{"bond": "C-C", "radicals_formed": "CS(=O)(=O)c1c[c]ccc1 + [CH2]N", "bond_dissociation_enthalpy_ev": 4.172}
{"bond": "C-S", "radicals_formed": "C[S](=O)=O + NCc1c[c]ccc1", "bond_dissociation_enthalpy_ev": 3.617}
{"bond": "C-H", "radicals_formed": "CS(=O)(=O)c1cccc([CH]N)c1 + hydrogen atom ([H])", "bond_dissociation_enthalpy_ev": 3.445}
{"bond": "C-N", "radicals_formed": "[CH2]c1cccc(S(C)(=O)=O)c1 + amino radical ([NH2])", "bond_dissociation_enthalpy_ev": 3.198}
{"bond": "C-S", "radicals_formed": "methyl radical ([CH3]) + NCc1cccc([S](=O)=O)c1", "bond_dissociation_enthalpy_ev": 3.106}

COC1CCCC1S:

{"bond": "C-H", "radicals_formed": "COC1[CH]CCC1S + hydrogen atom ([H])", "bond_dissociation_enthalpy_ev": 4.227}
{"bond": "C-H", "radicals_formed": "COC1C[CH]CC1S + hydrogen atom ([H])", "bond_dissociation_enthalpy_ev": 4.183}
{"bond": "C-H", "radicals_formed": "COC1CC[CH]C1S + hydrogen atom ([H])", "bond_dissociation_enthalpy_ev": 4.160}
{"bond": "C-H", "radicals_formed": "[CH2]OC1CCCC1S + hydrogen atom ([H])", "bond_dissociation_enthalpy_ev": 4.145}
{"bond": "C-H", "radicals_formed": "CO[C]1CCCC1S + hydrogen atom ([H])", "bond_dissociation_enthalpy_ev": 4.007}
{"bond": "C-H", "radicals_formed": "COC1CCC[C]1S + hydrogen atom ([H])", "bond_dissociation_enthalpy_ev": 3.944}
{"bond": "S-H", "radicals_formed": "COC1CCCC1[S] + hydrogen atom ([H])", "bond_dissociation_enthalpy_ev": 3.787}
{"bond": "C-O", "radicals_formed": "methoxy radical (C[O]) + SC1[CH]CCC1", "bond_dissociation_enthalpy_ev": 3.641}
{"bond": "C-O", "radicals_formed": "methyl radical ([CH3]) + [O]C1CCCC1S", "bond_dissociation_enthalpy_ev": 3.593}
{"bond": "C-S", "radicals_formed": "COC1[CH]CCC1 + sulfanyl radical ([SH])", "bond_dissociation_enthalpy_ev": 3.180}

C=C=CCCO:

{"bond": "O-H", "radicals_formed": "C=C=CCC[O] + hydrogen atom ([H])", "bond_dissociation_enthalpy_ev": 4.551}
{"bond": "C-H", "radicals_formed": "C=C=CC[CH]O + hydrogen atom ([H])", "bond_dissociation_enthalpy_ev": 4.109}
{"bond": "C-O", "radicals_formed": "[CH2]CC=C=C + hydroxyl radical ([OH])", "bond_dissociation_enthalpy_ev": 4.096}
{"bond": "C-H", "radicals_formed": "[CH]=C=CCCO + hydrogen atom ([H])", "bond_dissociation_enthalpy_ev": 3.846}
{"bond": "C-H", "radicals_formed": "C=C=C[CH]CO + hydrogen atom ([H])", "bond_dissociation_enthalpy_ev": 3.781}
{"bond": "C-H", "radicals_formed": "C=C=[C]CCO + hydrogen atom ([H])", "bond_dissociation_enthalpy_ev": 3.775}
{"bond": "C-C", "radicals_formed": "[CH]=C=C + [CH2]CO", "bond_dissociation_enthalpy_ev": 3.454}
{"bond": "C-C", "radicals_formed": "[CH2]C=C=C + [CH2]O", "bond_dissociation_enthalpy_ev": 3.198}

C=Cc1ccc(OC(C)=O)s1:

{"bond": "C-C", "radicals_formed": "vinyl radical ([CH]=C) + CC(=O)Oc1cc[c]s1", "bond_dissociation_enthalpy_ev": 5.294}
{"bond": "C-H", "radicals_formed": "C=Cc1c[c]c(OC(C)=O)s1 + hydrogen atom ([H])", "bond_dissociation_enthalpy_ev": 5.044}
{"bond": "C-H", "radicals_formed": "C=Cc1[c]cc(OC(C)=O)s1 + hydrogen atom ([H])", "bond_dissociation_enthalpy_ev": 5.001}
{"bond": "C-H", "radicals_formed": "[CH]=Cc1ccc(OC(C)=O)s1 + hydrogen atom ([H])", "bond_dissociation_enthalpy_ev": 4.843}
{"bond": "C-H", "radicals_formed": "C=[C]c1ccc(OC(C)=O)s1 + hydrogen atom ([H])", "bond_dissociation_enthalpy_ev": 4.425}
{"bond": "C-O", "radicals_formed": "C=Cc1cc[c]s1 + CC([O])=O", "bond_dissociation_enthalpy_ev": 4.328}
{"bond": "C-H", "radicals_formed": "[CH2]C(=O)Oc1ccc(C=C)s1 + hydrogen atom ([H])", "bond_dissociation_enthalpy_ev": 4.252}
{"bond": "C-C", "radicals_formed": "C=Cc1ccc(O[C]=O)s1 + methyl radical ([CH3])", "bond_dissociation_enthalpy_ev": 4.055}
{"bond": "C-O", "radicals_formed": "C=Cc1ccc([O])s1 + acetyl radical (C[C]=O)", "bond_dissociation_enthalpy_ev": 2.404}